Bond dissociation enthalpy by substituent (computed, isolated molecules, 298.15 K, from a machine-learned potential, ±2 kJ/mol):

| substituent | molecule | product | bond dissociation enthalpy (kJ/mol) |
| --- | --- | --- | --- |
| methylsulfonyl | CC(C)c1ccccc1S(C)(=O)=O | CC(C)c1[c]cccc1S(C)(=O)=O + [H] | 467.4 |
| cyano | CC(C)c1ccccc1C#N | CC(C)c1[c]cccc1C#N + [H] | 470.8 |
| acetyl | CC(=O)c1ccccc1C(C)C | CC(=O)c1ccc[c]c1C(C)C + [H] | 465.6 |
| acetoxy | CC(=O)Oc1ccccc1C(C)C | CC(=O)Oc1ccc[c]c1C(C)C + [H] | 468.7 |
| methylthio | CSc1ccccc1C(C)C | CSc1ccc[c]c1C(C)C + [H] | 466.3 |
| methoxy | COc1ccccc1C(C)C | COc1ccc[c]c1C(C)C + [H] | 466.7 |
| isopropyl | CC(C)c1ccccc1C(C)C | CC(C)c1[c]cccc1C(C)C + [H] | 464.0 |
| chloro | CC(C)c1ccccc1Cl | CC(C)c1[c]cccc1Cl + [H] | 467.9 |
| phenyl | CC(C)c1ccccc1-c1ccccc1 | CC(C)c1[c]cccc1-c1ccccc1 + [H] | 465.4 |
| benzyl | CC(C)c1ccccc1Cc1ccccc1 | CC(C)c1[c]cccc1Cc1ccccc1 + [H] | 466.2 |
| ethyl | CCc1ccccc1C(C)C | CCc1ccc[c]c1C(C)C + [H] | 465.3 |
| ethynyl | C#Cc1ccccc1C(C)C | C#Cc1ccc[c]c1C(C)C + [H] | 468.7 |
| tert-butyl | CC(C)c1ccccc1C(C)(C)C | CC(C)c1[c]cccc1C(C)(C)C + [H] | 463.2 |
| trifluoromethyl | CC(C)c1ccccc1C(F)(F)F | CC(C)c1[c]cccc1C(F)(F)F + [H] | 469.3 |
| acetamido | CC(=O)Nc1ccccc1C(C)C | CC(=O)Nc1ccc[c]c1C(C)C + [H] | 465.4 |
| amino | CC(C)c1ccccc1N | CC(C)c1[c]cccc1N + [H] | 465.3 |
| aminomethyl | CC(C)c1ccccc1CN | CC(C)c1[c]cccc1CN + [H] | 466.7 |
| dimethylamino | CC(C)c1ccccc1N(C)C | CC(C)c1[c]cccc1N(C)C + [H] | 465.9 |
| nitro | CC(C)c1ccccc1[N+](=O)[O-] | CC(C)c1[c]cccc1[N+](=O)[O-] + [H] | 468.9 |
| cyclopropyl | CC(C)c1ccccc1C1CC1 | CC(C)c1[c]cccc1C1CC1 + [H] | 465.6 |
| carboxy | CC(C)c1ccccc1C(=O)O | CC(C)c1[c]cccc1C(=O)O + [H] | 466.7 |
| hydroxy | CC(C)c1ccccc1O | CC(C)c1[c]cccc1O + [H] | 468.0 |
| formyl | CC(C)c1ccccc1C=O | CC(C)c1[c]cccc1C=O + [H] | 466.6 |
| bromo | CC(C)c1ccccc1Br | CC(C)c1[c]cccc1Br + [H] | 466.2 |
| hydroxymethyl | CC(C)c1ccccc1CO | CC(C)c1[c]cccc1CO + [H] | 467.0 |
| fluoro | CC(C)c1ccccc1F | CC(C)c1[c]cccc1F + [H] | 469.0 |
| methoxycarbonyl | COC(=O)c1ccccc1C(C)C | COC(=O)c1ccc[c]c1C(C)C + [H] | 466.6 |
| mercapto | CC(C)c1ccccc1S | CC(C)c1[c]cccc1S + [H] | 465.4 |
| H | isopropylbenzene (CC(C)c1ccccc1) | CC(C)c1[c]cccc1 + [H] | 468.2 |
| methyl | Cc1ccccc1C(C)C | Cc1ccc[c]c1C(C)C + [H] | 466.4 |
| carbamoyl | CC(C)c1ccccc1C(N)=O | CC(C)c1[c]cccc1C(N)=O + [H] | 466.9 |
| vinyl | C=Cc1ccccc1C(C)C | C=Cc1ccc[c]c1C(C)C + [H] | 465.7 |

| substituent | molecule | product | bond dissociation enthalpy (kJ/mol) |
| --- | --- | --- | --- |
| ethyl | CCCCCP(C)(C)=O | CCCC[CH]P(C)(C)=O + [H] | 411.9 |
| carbamoyl | CP(C)(=O)CCCC(N)=O | CP(C)(=O)[CH]CCC(N)=O + [H] | 414.0 |
| dimethylamino | CN(C)CCCP(C)(C)=O | CN(C)CC[CH]P(C)(C)=O + [H] | 404.5 |
| bromo | CP(C)(=O)CCCBr | CP(C)(=O)[CH]CCBr + [H] | 411.1 |
| nitro | CP(C)(=O)CCC[N+](=O)[O-] | CP(C)(=O)[CH]CC[N+](=O)[O-] + [H] | 409.7 |
| acetoxy | CC(=O)OCCCP(C)(C)=O | CC(=O)OCC[CH]P(C)(C)=O + [H] | 404.2 |
| methylthio | CSCCCP(C)(C)=O | CSCC[CH]P(C)(C)=O + [H] | 412.5 |
| H | CCCP(C)(C)=O | CC[CH]P(C)(C)=O + [H] | 412.7 |

| substituent | molecule | product | bond dissociation enthalpy (kJ/mol) |
| --- | --- | --- | --- |
| cyclobutyl | CC(CC1CCC1)OC(=O)CB(O)O | [CH2]C(CC1CCC1)OC(=O)CB(O)O + [H] | 431.9 |
| chloromethyl | CC(CCCl)OC(=O)CB(O)O | [CH2]C(CCCl)OC(=O)CB(O)O + [H] | 431.3 |
| phenoxy | CC(COc1ccccc1)OC(=O)CB(O)O | [CH2]C(COc1ccccc1)OC(=O)CB(O)O + [H] | 431.9 |
| mercapto | CC(CS)OC(=O)CB(O)O | [CH2]C(CS)OC(=O)CB(O)O + [H] | 431.1 |
| ethynyl | C#CCC(C)OC(=O)CB(O)O | C#CCC([CH2])OC(=O)CB(O)O + [H] | 431.5 |
| H | CC(C)OC(=O)CB(O)O | [CH2]C(C)OC(=O)CB(O)O + [H] | 431.2 |
| dimethylamino | CC(CN(C)C)OC(=O)CB(O)O | [CH2]C(CN(C)C)OC(=O)CB(O)O + [H] | 421.1 |
| acetamido | CC(=O)NCC(C)OC(=O)CB(O)O | [CH2]C(CNC(C)=O)OC(=O)CB(O)O + [H] | 433.2 |